# Computed bonds broken and formed (gas phase, 298.15 K, bond dissociation enthalpies in kcal/mol, machine-learned potential, ±0.4 kcal/mol)

C=CCC=CC#N + C (methane) → CCC=CC#N + C=C (ethylene)
Broken: C-C in C=CCC=CC#N 83.6, C-H in C (methane) 104.7
Formed: C-C in CCC=CC#N 73.3, C-H in C=C (ethylene) 110.5
ΔH = 188.3 - 183.8 = 4.5 kcal/mol

C=CCC=CCC + N (ammonia) → CCN (ethylamine) + C=CCC=C
Broken: C-C in C=CCC=CCC 100.4, N-H in N (ammonia) 107.2
Formed: C-N in CCN (ethylamine) 85.1, C-H in C=CCC=C 111.2
ΔH = 207.6 - 196.3 = 11.3 kcal/mol

C=CCC=CCC(=O)O + O (water) → C=CCO (allyl alcohol) + C=CCC(=O)O
Broken: C-C in C=CCC=CCC(=O)O 86.6, O-H in O (water) 118.6
Formed: C-O in C=CCO (allyl alcohol) 79.2, C-H in C=CCC(=O)O 111.3
ΔH = 205.2 - 190.5 = 14.7 kcal/mol

C=CCCl + C (methane) → C=CC(C)Cl + [H][H] (hydrogen)
Broken: C-H in C=CCCl 83.9, C-H in C (methane) 104.7
Formed: C-C in C=CC(C)Cl 75.1, H-H in [H][H] (hydrogen) 104.1
ΔH = 188.6 - 179.2 = 9.4 kcal/mol

C=CCN + ClCl (chlorine) → Cl (hydrogen chloride) + C=C(Cl)CN
Broken: H-C in C=CCN 107.7, Cl-Cl in ClCl (chlorine) 57.8
Formed: H-Cl in Cl (hydrogen chloride) 103.0, C-Cl in C=C(Cl)CN 94.4
ΔH = 165.5 - 197.4 = -31.9 kcal/mol

C=CCO (allyl alcohol) + OO (hydrogen peroxide) → O (water) + C=CCOO
Broken: H-O in C=CCO (allyl alcohol) 105.6, O-O in OO (hydrogen peroxide) 50.1
Formed: H-O in O (water) 118.6, O-O in C=CCOO 44.6
ΔH = 155.7 - 163.2 = -7.5 kcal/mol